Conformers of C[C@H]([C@@H]1CCc2ccccc2C1)N(N)c1cnccn1, computed (isolated molecules, atoms numbered as in the SMILES, hydrogens last, ±0.1 kcal/mol)

conformer	shape	ΔE (kcal/mol)
1	C1-C2-C3-C4 -180°; C1-C2-N13-N14 69°; C2-N13-N14-H36 -47°; C2-N13-C15-C16 168°	0.00
2	C1-C2-C3-C4 179°; C1-C2-N13-N14 65°; C2-N13-N14-H36 132°; C2-N13-C15-C16 -29°	0.07
3	C1-C2-C3-C4 -180°; C1-C2-N13-N14 66°; C2-N13-N14-H36 -129°; C2-N13-C15-C16 -170°	0.71
4	C1-C2-C3-C4 -71°; C1-C2-N13-N14 41°; C2-N13-N14-H36 -118°; C2-N13-C15-C16 -32°	1.36
5	C1-C2-C3-C4 61°; C1-C2-N13-N14 42°; C2-N13-N14-H36 -128°; C2-N13-C15-C16 18°	1.42